Bond lengths and angles (calculated, gas phase, atoms numbered as in the SMILES, hydrogens last)

**Cc1ccnc(OC(=O)[C@@H]2CCC[C@]3(Br)CNC[C@H]23)c1C**

bond	length (Å)
C1-C2	1.500
C2:C3	1.393
C3:C4	1.385
C4:N5	1.336
N5:C6	1.316
C6-O7	1.392
O7-C8	1.360
C8=O9	1.200
C8-C10	1.507
C10-C11	1.523
C11-C12	1.524
C12-C13	1.522
C13-C14	1.523
C14-Br15	1.961
C14-C16	1.527
C16-N17	1.465
N17-C18	1.481
C18-C19	1.541
C6:C20	1.393
C20-C21	1.499
C20:C2	1.398
C19-C10	1.534
C19-C14	1.529

angle	value (degrees)
C1-C2-C3	120.8
C1-C2-C20	120.9
C3-C2-C20	118.3
C2-C3-C4	119.6
C3-C4-N5	123.0
C4-N5-C6	116.3
N5-C6-O7	114.2
N5-C6-C20	126.6
O7-C6-C20	119.1
C6-O7-C8	116.0
O7-C8-O9	123.4
O7-C8-C10	110.3
O9-C8-C10	126.3
C8-C10-C11	111.4

**CCc1ccc(S(N)(=O)=O)c(C(=O)NB(O)O)c1**

bond	length (Å)
C1-C2	1.528
C2-C3	1.503
C3:C4	1.391
C4:C5	1.388
C5:C6	1.391
C6-S7	1.769
S7-N8	1.636
S7=O9	1.425
S7=O10	1.432
C6:C11	1.403
C11-C12	1.505
C12=O13	1.227
C12-N14	1.359
N14-B15	1.458
B15-O16	1.361
B15-O17	1.349
C11:C18	1.393
C18:C3	1.393

angle	value (degrees)
C1-C2-C3	111.4
C2-C3-C4	121.2
C2-C3-C18	120.4
C4-C3-C18	118.3
C3-C4-C5	120.7
C4-C5-C6	120.3
C5-C6-S7	115.5
C5-C6-C11	120.1
S7-C6-C11	124.4
C6-S7-N8	103.7
C6-S7-O9	107.2
C6-S7-O10	108.2
N8-S7-O9	109.0
N8-S7-O10	106.9

**CS(=O)(=O)c1ccc(Nc2nn[nH]c2[C@@H](N)F)nn1**

bond	length (Å)
C1-S2	1.761
S2=O3	1.431
S2=O4	1.435
S2-C5	1.776
C5:C6	1.394
C6:C7	1.373
C7:C8	1.406
C8-N9	1.372
N9-C10	1.378
C10:N11	1.358
N11:N12	1.311
N12:N13	1.326
N13:C14	1.354
C14-C15	1.488
C15-N16	1.410
C15-F17	1.411
C8:N18	1.342
N18:N19	1.321
N19:C5	1.323
C14:C10	1.380

angle	value (degrees)
C1-S2-O3	108.3
C1-S2-O4	109.2
C1-S2-C5	103.2
O3-S2-O4	119.9
O3-S2-C5	108.7
O4-S2-C5	106.2
S2-C5-C6	120.1
S2-C5-N19	115.7
C6-C5-N19	124.1
C5-C6-C7	117.2
C6-C7-C8	116.4
C7-C8-N9	124.8
C7-C8-N18	123.2
N9-C8-N18	112.0